Electron affinities of radicals, computed (isolated molecules, 298.15 K, ±1.9 kJ/mol):

radical: anion, electron affinity (kJ/mol)
- [NH]c1nc[nH]n1: [NH-]c1nc[nH]n1, 154
- NC1=N[N]C=N1: Nc1nc[n-]n1, 251
- CCC([O])(C#N)C(N)=O: CCC([O-])(C#N)C(N)=O, 333
- CCC(O)(C#N)C([NH])=O: CCC(O)(C#N)C([NH-])=O, 381
- [CH2]C(=O)NC1C2CC21: [CH2-]C(=O)NC1C2CC21, 155
- CC(=O)[N]C1C2CC21: CC(=O)[N-]C1C2CC21, 256